## Reaction energies, computed (isolated molecules, 298.15 K, ±0.02 eV)

reaction: reaction enthalpy (eV) | ΔG (eV)
- FC(F)(F)C=CCS + hydrogen chloride, Cl → FC(F)(F)C(Cl)CCS: -0.596 | -0.105
- FC(F)(F)C=CCS + methane, C → CC=CC(F)(F)F + methanethiol, CS: 0.103 | 0.009
- FC(F)(F)C=CCS + 1,3-butadiene, C=CC=C → FC(F)(F)C1CC=CCC1CS: -1.789 | -1.105
- FC(F)(F)C=CCS + hydrogen bromide, Br → FC(F)(F)C(Br)CCS: -0.673 | -0.175
- NC(=O)C=CCS + water, O → NC(=O)CC(O)CS: -0.595 | -0.044
- NC(=O)C=CCS + water, O → NC(=O)C(O)CCS: -0.508 | 0.060
- NC(=O)C=CCS + bromine, BrBr → NC(=O)C(Br)C(Br)CS: -1.171 | -0.613
- NC(=O)C=CCS + hydrogen, [H][H] → NC(=O)CCCS: -1.226 | -0.794
- O=C(O)C=CCS + water, O → O=C(O)CC(O)CS: -0.497 | 0.019
- O=C(O)C=CCS + 1,3-butadiene, C=CC=C → O=C(O)C1CC=CCC1CS: -1.680 | -1.009
- O=C(O)C=CCS + methanol, CO → COC(=O)C=CCS + water, O: -0.220 | -0.165
- O=C(O)C=CCS + methane, C → CC=CCS + formic acid, O=CO: 0.410 | 0.321
- O=C(O)CC=CCS + hydrogen, [H][H] → O=C(O)CCCCS: -1.253 | -0.866
- O=C(O)CC=CCS + hydrogen bromide, Br → O=C(O)CCC(Br)CS: -0.799 | -0.276
- O=C(O)CC=CCS + water, O → O=C(O)CC(O)CCS: -0.562 | -0.059
- O=C(O)CC=CCS + hydrogen bromide, Br → O=C(O)CC(Br)CCS: -0.732 | -0.244